Distorted molecules: calculated positions (Å) and forces (eV/Å, ±0.009); atoms in the order of the SMILES, hydrogens last

CN(/C=C/CC(=O)O)CCc1ccccc1:

Energy above the relaxed shape: 1.801 eV

atom x y z Fx Fy Fz
C1 -0.256 0.760 -2.755 -4.831 -1.016 0.743
N2 0.671 0.857 -1.760 2.638 -1.856 2.492
C3 1.084 -0.316 -1.086 -0.682 1.148 -1.109
C4 0.628 -1.547 -1.361 2.386 -0.383 1.671
C5 1.259 -2.768 -0.721 -1.207 3.285 4.876
C6 0.321 -3.518 0.214 -1.790 -2.444 0.075
O7 0.323 -4.729 0.383 0.628 1.639 -0.211
O8 -0.661 -2.790 0.829 1.224 -0.606 -0.505
C9 0.879 2.094 -1.092 1.622 -0.014 1.680
C10 -0.279 2.612 -0.203 -1.406 -2.997 -3.271
C11 -0.622 1.637 0.834 3.443 0.166 2.774
C12 -1.655 0.766 0.827 -2.679 0.791 -3.239
C13 -1.930 -0.120 1.807 1.647 -0.470 2.660
C14 -1.041 -0.175 2.894 0.660 -0.322 0.578
C15 0.122 0.639 2.983 -2.336 -0.345 -2.283
C16 0.335 1.523 1.931 -0.040 0.691 0.090
H17 -0.489 1.666 -3.236 0.137 1.441 -0.374
H18 -1.344 0.433 -2.293 2.078 0.396 -1.106
H19 -0.037 0.071 -3.523 0.516 -1.077 -0.661
H20 1.869 -0.157 -0.363 -0.049 0.070 0.163
H21 -0.053 -1.712 -2.107 -1.690 -0.356 -1.604
H22 1.679 -3.445 -1.302 1.709 -2.949 -3.051
H23 2.063 -2.514 0.062 -0.752 0.272 -1.319
H24 -0.519 -1.929 0.448 -0.392 1.205 0.069
H25 1.865 2.040 -0.484 -1.665 -0.180 -0.696
H26 1.126 2.768 -1.857 -0.001 1.507 -0.955
H27 -1.170 2.689 -0.889 0.769 0.558 0.680
H28 0.031 3.489 0.196 0.515 2.912 1.092
H29 -2.404 0.830 -0.029 1.076 -0.014 1.007
H30 -2.777 -0.746 1.790 -0.761 -0.620 -0.122
H31 -1.146 -0.893 3.706 -0.446 0.058 -0.286
H32 0.779 0.553 3.793 0.772 -0.066 0.943
H33 1.242 2.173 2.072 -1.097 -0.421 -0.801

CO[C@@H]1N[C@H]1c1ccc(C#N)cc1:

Energy above the relaxed shape: 0.512 eV

atom x y z Fx Fy Fz
C1 1.427 2.662 -3.008 -1.260 -1.938 0.779
O2 0.296 1.830 -2.480 0.639 1.897 -1.878
C3 0.673 1.070 -1.442 0.525 1.502 2.572
N4 1.235 -0.200 -1.655 1.497 -1.454 -0.790
C5 -0.122 -0.130 -1.166 -1.392 0.018 0.295
C6 -0.450 -0.602 0.218 2.693 0.001 -1.794
C7 -1.731 -0.718 0.590 -1.018 -0.863 2.766
C8 -2.021 -1.166 1.886 0.516 0.097 0.832
C9 -0.973 -1.470 2.797 -1.140 0.701 -2.359
C10 -1.291 -1.911 4.080 -0.277 -0.890 2.767
N11 -1.493 -2.285 5.173 0.147 0.465 -1.376
C12 0.340 -1.351 2.359 -0.847 -0.477 0.099
C13 0.591 -0.977 1.069 0.992 0.810 -0.236
H14 2.201 1.982 -3.361 0.074 0.143 -0.051
H15 1.789 3.272 -2.207 0.264 0.429 0.384
H16 1.022 3.243 -3.806 -0.230 0.276 -0.369
H17 1.095 1.627 -0.557 -0.330 -0.500 -0.952
H18 1.241 -0.391 -2.658 -0.005 -0.121 0.331
H19 -0.911 -0.242 -1.901 -0.047 -0.204 0.074
H20 -2.516 -0.467 -0.033 -1.373 0.457 -1.266
H21 -3.027 -1.233 2.278 -0.075 -0.040 -0.326
H22 1.075 -1.661 3.041 1.186 -0.101 0.550
H23 1.629 -0.856 0.738 -0.537 -0.207 -0.049

COC(=O)[C@@H]1C(=O)NC(=O)[C@@H]1OC:

Energy above the relaxed shape: 1.022 eV

atom x y z Fx Fy Fz
C1 -1.088 2.329 1.604 0.017 0.016 0.006
O2 -0.171 1.493 0.884 0.052 -0.025 -0.077
C3 0.182 0.375 1.527 0.086 -0.272 0.348
O4 -0.172 0.077 2.633 -0.039 0.075 -0.038
C5 1.090 -0.474 0.657 1.659 -2.759 2.177
C6 2.158 0.395 0.002 0.213 -0.161 0.203
O7 3.114 0.893 0.532 -0.051 0.030 -0.059
N8 1.820 0.526 -1.334 -0.041 -0.033 0.037
C9 0.673 -0.152 -1.702 0.001 0.048 -0.057
O10 0.107 -0.057 -2.759 0.017 -0.014 0.042
C11 0.311 -1.067 -0.526 0.045 -0.188 0.130
O12 -1.053 -1.133 -0.256 0.005 0.021 -0.003
C13 -1.760 -2.004 -1.131 -0.001 -0.019 -0.012
H14 -0.649 2.634 2.549 0.001 -0.002 0.003
H15 -2.011 1.789 1.790 -0.016 -0.015 0.001
H16 -1.263 3.186 0.964 0.001 -0.012 -0.006
H17 1.684 -1.448 1.486 -1.948 3.259 -2.696
H18 2.309 1.153 -1.954 0.005 0.010 0.002
H19 0.710 -2.061 -0.764 -0.008 0.026 -0.020
H20 -1.351 -3.016 -1.068 0.000 0.012 -0.002
H21 -1.713 -1.651 -2.159 -0.002 -0.003 0.018
H22 -2.789 -2.011 -0.786 0.007 0.005 0.000